Bonds broken and formed, computed (isolated molecules, 298.15 K, bond dissociation enthalpies in kJ/mol, ±2 kJ/mol):

CC(C)c1c(O)cccc1Br + hydrogen chloride, Cl → CC(C)Cl + Oc1cccc(Br)c1; broken C-C in CC(C)c1c(O)cccc1Br 421.7, Cl-H in hydrogen chloride, Cl 431.1; formed C-Cl in CC(C)Cl 356.8, C-H in Oc1cccc(Br)c1 479.7; ΔH 852.8 - 836.5 = 16.3 kJ/mol